Conformers (computed, gas phase, atoms numbered as in the SMILES, hydrogens last, ±0.1 kcal/mol)

O=C(/C=C\Br)OC[SiH3]:

conformer	shape	ΔE (kcal/mol)
1	O1-C2-C3-C4 0°; O1-C2-O6-C7 0°; C2-O6-C7-Si8 180°	0.00
2	O1-C2-C3-C4 -1°; O1-C2-O6-C7 0°; C2-O6-C7-Si8 86°	0.31
3	O1-C2-C3-C4 -179°; O1-C2-O6-C7 0°; C2-O6-C7-Si8 179°	0.65
4	O1-C2-C3-C4 161°; O1-C2-O6-C7 -2°; C2-O6-C7-Si8 -89°	1.15

C=C[C@@H](OC(=O)CC(F)(F)F)c1ccc(Cl)cc1:

conformer	shape	ΔE (kcal/mol)
1	C1-C2-C3-O4 -130°; C2-C3-O4-C5 -158°; C3-O4-C5-O6 6°; O4-C5-C7-C8 87°; C5-C7-C8-F9 177°	0.00
2	C1-C2-C3-O4 -1°; C2-C3-O4-C5 -154°; C3-O4-C5-O6 3°; O4-C5-C7-C8 -174°; C5-C7-C8-F9 -62°	0.01
3	C1-C2-C3-O4 0°; C2-C3-O4-C5 -154°; C3-O4-C5-O6 3°; O4-C5-C7-C8 -179°; C5-C7-C8-F9 -61°	0.01
4	C1-C2-C3-O4 122°; C2-C3-O4-C5 -162°; C3-O4-C5-O6 4°; O4-C5-C7-C8 84°; C5-C7-C8-F9 -62°	0.19
5	C1-C2-C3-O4 -136°; C2-C3-O4-C5 -155°; C3-O4-C5-O6 4°; O4-C5-C7-C8 -168°; C5-C7-C8-F9 -64°	0.30

CP(C)N(O)[C@@H]1CCC[C@H]1C(C)(C)C:

conformer	shape	ΔE (kcal/mol)
1	C1-P2-N4-O5 -40°; P2-N4-O5-H21 -115°; P2-N4-C6-C7 -76°; C9-C10-C11-C12 -66°	0.00
2	C1-P2-N4-O5 62°; P2-N4-O5-H21 -124°; P2-N4-C6-C7 -72°; C9-C10-C11-C12 -164°	0.08
3	C1-P2-N4-O5 -66°; P2-N4-O5-H21 119°; P2-N4-C6-C7 59°; C9-C10-C11-C12 67°	2.54
4	C1-P2-N4-O5 61°; P2-N4-O5-H21 -121°; P2-N4-C6-C7 171°; C9-C10-C11-C12 53°	3.09
5	C1-P2-N4-O5 40°; P2-N4-O5-H21 -72°; P2-N4-C6-C7 61°; C9-C10-C11-C12 -54°	4.11

O=S(=O)(Nc1ncccn1)C1CCCC1:

conformer	shape	ΔE (kcal/mol)
1	O1-S2-N4-C5 -166°; S2-N4-C5-N6 151°; O1-S2-C11-C12 65°	0.00
2	O1-S2-N4-C5 -165°; S2-N4-C5-N6 -30°; O1-S2-C11-C12 73°	1.02
3	O1-S2-N4-C5 148°; S2-N4-C5-N6 -144°; O1-S2-C11-C12 175°	1.92
4	O1-S2-N4-C5 -150°; S2-N4-C5-N6 144°; O1-S2-C11-C12 172°	2.07
5	O1-S2-N4-C5 149°; S2-N4-C5-N6 34°; O1-S2-C11-C12 176°	2.19

CCO[C@@H]1CCC[C@@H](C(=O)O)CC1:

conformer	shape	ΔE (kcal/mol)
1	C1-C2-O3-C4 -171°; C2-O3-C4-C5 -65°; C7-C8-C9-O10 12°; C8-C9-O11-H27 -179°	0.00
2	C1-C2-O3-C4 180°; C2-O3-C4-C5 -82°; C7-C8-C9-O10 104°; C8-C9-O11-H27 178°	0.12
3	C1-C2-O3-C4 179°; C2-O3-C4-C5 -72°; C7-C8-C9-O10 140°; C8-C9-O11-H27 -177°	0.35
4	C1-C2-O3-C4 171°; C2-O3-C4-C5 -170°; C7-C8-C9-O10 33°; C8-C9-O11-H27 -177°	0.55
5	C1-C2-O3-C4 179°; C2-O3-C4-C5 -155°; C7-C8-C9-O10 95°; C8-C9-O11-H27 177°	0.71

COc1ccc(CC(=C=O)c2cccs2)cc1:

conformer	shape	ΔE (kcal/mol)
1	C1-O2-C3-C4 180°; C5-C6-C7-C8 148°; C6-C7-C8-C9 115°; C7-C8-C11-C12 1°	0.00
2	C1-O2-C3-C4 -1°; C5-C6-C7-C8 96°; C6-C7-C8-C9 -3°; C7-C8-C11-C12 -180°	0.16
3	C1-O2-C3-C4 180°; C5-C6-C7-C8 -60°; C6-C7-C8-C9 116°; C7-C8-C11-C12 148°	0.27
4	C1-O2-C3-C4 -180°; C5-C6-C7-C8 -63°; C6-C7-C8-C9 116°; C7-C8-C11-C12 152°	0.29
5	C1-O2-C3-C4 179°; C5-C6-C7-C8 -103°; C6-C7-C8-C9 -113°; C7-C8-C11-C12 -135°	0.50